Conformers, computed (isolated molecules, atoms numbered as in the SMILES, hydrogens last, machine-learned potential, ±0.004 eV):

O=C/C(=C/Cl)C1CC1:

conformer: shape | ΔE (eV)
- 1: O1-C2-C3-C4 176°; C2-C3-C6-C7 -129° | 0.000
- 2: O1-C2-C3-C4 6°; C2-C3-C6-C7 49° | 0.053
- 3: O1-C2-C3-C4 0°; C2-C3-C6-C7 143° | 0.098

O=C/C(=C\Cl)C1CC1:

- 1: O1-C2-C3-C4 178°; C2-C3-C6-C7 -88° | 0.000
- 2: O1-C2-C3-C4 -180°; C2-C3-C6-C7 -36° | 0.002
- 3: O1-C2-C3-C4 -2°; C2-C3-C6-C7 -148° | 0.163

C=C[C@H](S/C=C\N(C)C)C1CC1:

- 1: C1-C2-C3-S4 -111°; C2-C3-S4-C5 60°; C3-S4-C5-C6 48°; C5-C6-N7-C8 -177°; C2-C3-C10-C11 -155° | 0.000
- 2: C1-C2-C3-S4 121°; C2-C3-S4-C5 -64°; C3-S4-C5-C6 -110°; C5-C6-N7-C8 -152°; C2-C3-C10-C11 -152° | 0.012
- 3: C1-C2-C3-S4 -110°; C2-C3-S4-C5 65°; C3-S4-C5-C6 49°; C5-C6-N7-C8 -180°; C2-C3-C10-C11 -29° | 0.044
- 4: C1-C2-C3-S4 -115°; C2-C3-S4-C5 -63°; C3-S4-C5-C6 -101°; C5-C6-N7-C8 -14°; C2-C3-C10-C11 -150° | 0.058
- 5: C1-C2-C3-S4 -116°; C2-C3-S4-C5 -61°; C3-S4-C5-C6 -95°; C5-C6-N7-C8 -19°; C2-C3-C10-C11 -148° | 0.060

C#CC[C@H]1CC[C@@H](c2ccc(OC)cc2)C1:

- 1: C2-C3-C4-C5 -56°; C6-C7-C8-C9 -122°; C10-C11-O12-C13 -180° | 0.000
- 2: C2-C3-C4-C5 -61°; C6-C7-C8-C9 -119°; C10-C11-O12-C13 0° | 0.011
- 3: C2-C3-C4-C5 -60°; C6-C7-C8-C9 56°; C10-C11-O12-C13 180° | 0.021
- 4: C2-C3-C4-C5 63°; C6-C7-C8-C9 56°; C10-C11-O12-C13 -180° | 0.022
- 5: C2-C3-C4-C5 179°; C6-C7-C8-C9 -127°; C10-C11-O12-C13 0° | 0.023

CS[C@]1(/C=N/O)CCC[C@](N)(O)[C@H]1C(F)(F)F:

- 1: C1-S2-C3-C4 72°; S2-C3-C4-N5 -107°; C4-N5-O6-H22 176°; C9-C10-N11-H29 -175°; C9-C10-O12-H31 -65°; S2 on C3 axial; C4 on C3 equatorial; N11 on C10 equatorial; O12 on C10 axial; C14 on C13 axial | 0.000
- 2: C1-S2-C3-C4 68°; S2-C3-C4-N5 -109°; C4-N5-O6-H22 179°; C9-C10-N11-H29 66°; C9-C10-O12-H31 171°; S2 on C3 equatorial; C4 on C3 axial; N11 on C10 axial; O12 on C10 equatorial; C14 on C13 equatorial | 0.028
- 3: C1-S2-C3-C4 -69°; S2-C3-C4-N5 -109°; C4-N5-O6-H22 178°; C9-C10-N11-H29 -175°; C9-C10-O12-H31 -65°; S2 on C3 axial; C4 on C3 equatorial; N11 on C10 equatorial; O12 on C10 axial; C14 on C13 axial | 0.069
- 4: C1-S2-C3-C4 57°; S2-C3-C4-N5 -111°; C4-N5-O6-H22 178°; C9-C10-N11-H29 53°; C9-C10-O12-H31 73°; S2 on C3 axial; C4 on C3 equatorial; N11 on C10 equatorial; O12 on C10 axial; C14 on C13 axial | 0.085

CS[C@]1(/C=N/O)CCC[C@](N)(O)[C@@H]1C(F)(F)F:

- 1: C1-S2-C3-C4 75°; S2-C3-C4-N5 -118°; C4-N5-O6-H22 179°; C9-C10-N11-H29 -48°; C9-C10-O12-H31 -70°; S2 on C3 axial; C4 on C3 equatorial; N11 on C10 equatorial; O12 on C10 axial; C14 on C13 equatorial | 0.000
- 2: C1-S2-C3-C4 -49°; S2-C3-C4-N5 -21°; C4-N5-O6-H22 -180°; C9-C10-N11-H29 -54°; C9-C10-O12-H31 -85°; S2 on C3 axial; C4 on C3 equatorial; N11 on C10 equatorial; O12 on C10 axial; C14 on C13 equatorial | 0.055
- 3: C1-S2-C3-C4 -51°; S2-C3-C4-N5 158°; C4-N5-O6-H22 177°; C9-C10-N11-H29 -172°; C9-C10-O12-H31 -88°; S2 on C3 axial; C4 on C3 equatorial; N11 on C10 equatorial; O12 on C10 axial; C14 on C13 equatorial | 0.059
- 4: C1-S2-C3-C4 45°; S2-C3-C4-N5 -140°; C4-N5-O6-H22 -180°; C9-C10-N11-H29 72°; C9-C10-O12-H31 169°; S2 on C3 axial; C4 on C3 equatorial; N11 on C10 equatorial; O12 on C10 axial; C14 on C13 equatorial | 0.120